## Computed conformers of C=C(CF)CO/C=C\P(C)C (gas phase, atoms numbered as in the SMILES, hydrogens last, from a machine-learned potential, ±0.004 eV)

conformer: shape | ΔE (eV)
- 1: C1-C2-C3-F4 -123°; C1-C2-C5-O6 -124°; C2-C5-O6-C7 72°; C5-O6-C7-C8 -148°; C7-C8-P9-C10 -71° | 0.000
- 2: C1-C2-C3-F4 -4°; C1-C2-C5-O6 -130°; C2-C5-O6-C7 68°; C5-O6-C7-C8 -175°; C7-C8-P9-C10 162° | 0.030
- 3: C1-C2-C3-F4 -126°; C1-C2-C5-O6 -119°; C2-C5-O6-C7 -94°; C5-O6-C7-C8 168°; C7-C8-P9-C10 -64° | 0.039
- 4: C1-C2-C3-F4 -123°; C1-C2-C5-O6 -122°; C2-C5-O6-C7 -164°; C5-O6-C7-C8 -162°; C7-C8-P9-C10 -66° | 0.048
- 5: C1-C2-C3-F4 -4°; C1-C2-C5-O6 -129°; C2-C5-O6-C7 -179°; C5-O6-C7-C8 161°; C7-C8-P9-C10 70° | 0.050